Computed geometry and vibrations (isolated molecules, Å, at the energy minimum):

CC(C)(C)[C@@]12CC[C@@H]3SCCC[C@@]31CCCSCS2, C16H28S3:

Harmonic vibrations (cm^-1): 74, 97, 111, 118, 139, 163, 176, 192, 200, 226, 236, 247, 257, 282, 290, 299, 316, 325, 346, 351, 361, 368, 384, 406, 409, 419, 436, 447, 462, 468, 545, 554, 585, 629, 649, 685, 701, 717, 746, 772, 784, 807, 833, 840, 860, 879, 890, 899, 908, 943, 948, 954, 966, 981, 989, 1007, 1022, 1049, 1054, 1058, 1070, 1081, 1088, 1111, 1114, 1145, 1159, 1192, 1209, 1221, 1228, 1237, 1239, 1246, 1255, 1269, 1280, 1289, 1300, 1316, 1322, 1330, 1334, 1348, 1354, 1384, 1394, 1397, 1398, 1409, 1416, 1418, 1428, 1461, 1471, 1477, 1485, 1490, 1494, 1497, 1502, 1503, 1512, 1514, 1524, 1532, 1540, 3015, 3029, 3032, 3034, 3038, 3039, 3047, 3051, 3052, 3061, 3065, 3070, 3082, 3091, 3099, 3101, 3103, 3105, 3105, 3112, 3114, 3117, 3130, 3134, 3141, 3156, 3167, 3177
Zero-point energy: 1096.5 kJ/mol
Entropy at 298.15 K (vibrations below 60 cm^-1 counted as 60): 570.2 J/(mol K)
Rotational constants (GHz): 0.385, 0.296, 0.222

47
C16H28S3
C -1.510 -2.930 -0.920
C -1.446 -1.477 -0.408
C -2.112 -1.521 0.974
C -2.372 -0.683 -1.344
C 0.059 -0.952 -0.380
C 0.743 -1.273 -1.750
C 0.679 -0.006 -2.615
C 0.084 1.080 -1.720
S 0.594 2.758 -2.158
C 2.304 2.699 -1.600
C 2.370 2.260 -0.150
C 1.840 0.841 0.062
C 0.344 0.619 -0.254
C -0.549 1.465 0.681
C -0.118 1.828 2.109
C -0.169 0.795 3.231
S 1.249 -0.317 3.398
C 0.705 -1.781 2.502
S 1.082 -2.005 0.746
H -2.484 -3.342 -0.653
H -1.427 -2.996 -2.004
H -0.742 -3.553 -0.466
H -1.763 -2.384 1.538
H -1.951 -0.628 1.568
H -3.188 -1.642 0.841
H -3.323 -1.216 -1.400
H -1.977 -0.624 -2.357
H -2.587 0.322 -0.986
H 1.782 -1.554 -1.580
H 0.277 -2.123 -2.235
H 0.072 -0.141 -3.509
H 1.675 0.278 -2.952
H -0.988 1.140 -1.878
H 2.694 3.707 -1.734
H 2.884 2.029 -2.238
H 3.410 2.280 0.185
H 1.825 2.986 0.454
H 2.444 0.171 -0.553
H 2.031 0.542 1.091
H -0.649 2.429 0.176
H -1.557 1.055 0.707
H 0.880 2.266 2.106
H -0.793 2.634 2.414
H -1.076 0.191 3.206
H -0.182 1.331 4.180
H -0.339 -1.954 2.736
H 1.277 -2.601 2.940

C=C[C@@H](C[C@H](C=C)[S@@](C)=O)[N+](=O)[O-], C8H13NO3S:

Harmonic vibrations (cm^-1): 20, 35, 51, 56, 74, 98, 111, 188, 213, 237, 240, 252, 285, 320, 338, 357, 394, 430, 486, 521, 608, 636, 687, 705, 763, 779, 876, 932, 950, 955, 958, 965, 972, 995, 1019, 1019, 1070, 1100, 1112, 1143, 1188, 1194, 1256, 1281, 1314, 1324, 1331, 1334, 1352, 1387, 1408, 1458, 1464, 1467, 1473, 1476, 1609, 1688, 1695, 3046, 3048, 3055, 3102, 3145, 3151, 3154, 3154, 3155, 3162, 3177, 3242, 3247
Zero-point energy: 541.2 kJ/mol
Entropy at 298.15 K (vibrations below 60 cm^-1 counted as 60): 518.1 J/(mol K)
Rotational constants (GHz): 0.919, 0.504, 0.422

26
C8H13NO3S
C -0.690 -3.589 -1.495
C -0.360 -2.955 -0.373
C 0.178 -1.561 -0.376
C -0.716 -0.598 0.398
C -0.199 0.845 0.404
C -0.741 1.634 1.551
C 0.019 2.315 2.407
S -0.760 1.646 -1.153
C 0.493 2.928 -1.183
O -0.449 0.726 -2.277
N 1.531 -1.564 0.302
O 1.568 -1.903 1.476
O 2.495 -1.211 -0.357
H -0.552 -3.124 -2.462
H -1.111 -4.583 -1.470
H -0.497 -3.416 0.598
H 0.364 -1.199 -1.382
H -1.709 -0.644 -0.054
H -0.800 -0.951 1.426
H 0.893 0.869 0.409
H -1.819 1.625 1.673
H 1.097 2.330 2.311
H -0.416 2.860 3.232
H 0.290 3.548 -2.052
H 0.426 3.521 -0.273
H 1.465 2.449 -1.279